Computed bond lengths and angles (gas phase, atoms numbered as in the SMILES, hydrogens last)

CS(=O)(=O)[C@@H]1C[C@@H](CN)CC[C@H]1F

{"bond": "C1-S2", "length_angstrom": 1.768}
{"bond": "S2=O3", "length_angstrom": 1.434}
{"bond": "S2=O4", "length_angstrom": 1.436}
{"bond": "S2-C5", "length_angstrom": 1.797}
{"bond": "C5-C6", "length_angstrom": 1.530}
{"bond": "C6-C7", "length_angstrom": 1.526}
{"bond": "C7-C8", "length_angstrom": 1.532}
{"bond": "C8-N9", "length_angstrom": 1.458}
{"bond": "C7-C10", "length_angstrom": 1.525}
{"bond": "C10-C11", "length_angstrom": 1.524}
{"bond": "C11-C12", "length_angstrom": 1.512}
{"bond": "C12-F13", "length_angstrom": 1.400}
{"bond": "C12-C5", "length_angstrom": 1.528}
{"bond": "C1-H14", "length_angstrom": 1.088}
{"bond": "C1-H15", "length_angstrom": 1.086}
{"bond": "C1-H16", "length_angstrom": 1.086}
{"bond": "C5-H17", "length_angstrom": 1.093}
{"bond": "C6-H18", "length_angstrom": 1.093}
{"bond": "C6-H19", "length_angstrom": 1.090}
{"bond": "C7-H20", "length_angstrom": 1.095}
{"bond": "C8-H21", "length_angstrom": 1.092}
{"bond": "C8-H22", "length_angstrom": 1.091}
{"bond": "N9-H23", "length_angstrom": 1.010}
{"bond": "N9-H24", "length_angstrom": 1.011}
{"bond": "C10-H25", "length_angstrom": 1.092}
{"bond": "C10-H26", "length_angstrom": 1.093}
{"bond": "C11-H27", "length_angstrom": 1.090}
{"bond": "C11-H28", "length_angstrom": 1.090}
{"bond": "C12-H29", "length_angstrom": 1.091}

{"angle": "C1-S2-O3", "value_degrees": 107.6}
{"angle": "C1-S2-O4", "value_degrees": 107.5}
{"angle": "C1-S2-C5", "value_degrees": 103.6}
{"angle": "O3-S2-O4", "value_degrees": 119.7}
{"angle": "O3-S2-C5", "value_degrees": 107.3}
{"angle": "O4-S2-C5", "value_degrees": 109.9}
{"angle": "S2-C5-C6", "value_degrees": 110.7}
{"angle": "S2-C5-C12", "value_degrees": 112.5}
{"angle": "C6-C5-C12", "value_degrees": 112.4}
{"angle": "C5-C6-C7", "value_degrees": 113.1}
{"angle": "C6-C7-C8", "value_degrees": 111.5}
{"angle": "C6-C7-C10", "value_degrees": 109.5}
{"angle": "C8-C7-C10", "value_degrees": 112.5}
{"angle": "C7-C8-N9", "value_degrees": 117.6}

NC[C@@H]1C=C1Cc1ccccc1

{"bond": "N1-C2", "length_angstrom": 1.463}
{"bond": "C2-C3", "length_angstrom": 1.509}
{"bond": "C3-C4", "length_angstrom": 1.509}
{"bond": "C4=C5", "length_angstrom": 1.296}
{"bond": "C5-C6", "length_angstrom": 1.481}
{"bond": "C6-C7", "length_angstrom": 1.510}
{"bond": "C7:C8", "length_angstrom": 1.395}
{"bond": "C8:C9", "length_angstrom": 1.389}
{"bond": "C9:C10", "length_angstrom": 1.392}
{"bond": "C10:C11", "length_angstrom": 1.389}
{"bond": "C11:C12", "length_angstrom": 1.393}
{"bond": "C5-C3", "length_angstrom": 1.505}
{"bond": "C12:C7", "length_angstrom": 1.392}
{"bond": "N1-H13", "length_angstrom": 1.013}
{"bond": "N1-H14", "length_angstrom": 1.011}
{"bond": "C2-H15", "length_angstrom": 1.092}
{"bond": "C2-H16", "length_angstrom": 1.098}
{"bond": "C3-H17", "length_angstrom": 1.089}
{"bond": "C4-H18", "length_angstrom": 1.074}
{"bond": "C6-H19", "length_angstrom": 1.092}
{"bond": "C6-H20", "length_angstrom": 1.091}
{"bond": "C8-H21", "length_angstrom": 1.083}
{"bond": "C9-H22", "length_angstrom": 1.081}
{"bond": "C10-H23", "length_angstrom": 1.081}
{"bond": "C11-H24", "length_angstrom": 1.081}
{"bond": "C12-H25", "length_angstrom": 1.082}

{"angle": "N1-C2-C3", "value_degrees": 110.3}
{"angle": "C2-C3-C4", "value_degrees": 121.0}
{"angle": "C2-C3-C5", "value_degrees": 120.8}
{"angle": "C4-C3-C5", "value_degrees": 50.9}
{"angle": "C3-C4-C5", "value_degrees": 64.4}
{"angle": "C4-C5-C6", "value_degrees": 152.1}
{"angle": "C4-C5-C3", "value_degrees": 64.7}
{"angle": "C6-C5-C3", "value_degrees": 143.2}
{"angle": "C5-C6-C7", "value_degrees": 110.6}
{"angle": "C6-C7-C8", "value_degrees": 120.0}
{"angle": "C6-C7-C12", "value_degrees": 121.0}
{"angle": "C8-C7-C12", "value_degrees": 118.9}
{"angle": "C7-C8-C9", "value_degrees": 120.6}
{"angle": "C8-C9-C10", "value_degrees": 120.1}